**Computed isomers of C11H10ClFS (isolated molecules, 298.15 K, ±3 kJ/mol)**

| isomer | relative enthalpy (kJ/mol) |
| --- | --- |
| C=C[C@@H](S/C=C\Cl)c1ccc(F)cc1 | 10 |
| C=C[C@@H](F)S/C=C/c1ccc(Cl)cc1 | 0 |